## Geometry and vibrations (calculated, gas phase, Å, at the energy minimum)

### CCO[C@@H]1C[C@@](O)(Br)[C@@]2([C@@H](C)COC)CCNCO[C@@H]2[C@H]1OC, C16H30BrNO5

Frequencies (harmonic, cm-1): 30, 41, 46, 58, 61, 67, 78, 88, 97, 121, 145, 165, 165, 179, 186, 194, 210, 230, 236, 244, 250, 272, 275, 287, 296, 327, 335, 341, 350, 360, 377, 400, 416, 430, 430, 466, 494, 501, 539, 557, 588, 624, 641, 645, 672, 741, 785, 810, 824, 882, 905, 914, 930, 944, 954, 976, 980, 992, 1020, 1036, 1052, 1057, 1076, 1092, 1108, 1114, 1126, 1137, 1141, 1147, 1157, 1165, 1170, 1179, 1180, 1186, 1188, 1191, 1194, 1203, 1212, 1220, 1235, 1248, 1274, 1290, 1296, 1308, 1317, 1325, 1343, 1348, 1355, 1364, 1371, 1385, 1389, 1395, 1404, 1406, 1411, 1419, 1424, 1438, 1445, 1452, 1476, 1480, 1486, 1492, 1492, 1496, 1499, 1500, 1508, 1509, 1510, 1514, 1517, 1520, 1526, 1532, 1532, 2968, 2990, 2992, 3009, 3021, 3026, 3029, 3029, 3041, 3043, 3046, 3046, 3050, 3052, 3057, 3066, 3078, 3087, 3098, 3098, 3118, 3122, 3127, 3130, 3130, 3134, 3135, 3187, 3522, 3797
Zero-point energy: 1220.0 kJ/mol
Entropy at 298.15 K (vibrations below 60 cm^-1 counted as 60): 707.9 J/(mol K)
Rotational constants (GHz): 0.262, 0.189, 0.155

53
CCO[C@@H]1C[C@@](O)(Br)[C@@]2([C@@H](C)COC)CCNCO[C@@H]2[C@H]1OC
C -0.587 -3.692 4.227
C -0.129 -3.531 2.798
O -0.368 -2.189 2.413
C -0.037 -1.919 1.066
C 1.441 -1.570 0.946
C 1.835 -0.956 -0.387
O 3.174 -0.621 -0.417
Br 1.640 -2.467 -1.744
C 0.963 0.262 -0.807
C 1.208 1.420 0.239
C 2.555 2.146 0.121
C 0.116 2.487 0.286
O 0.082 3.234 -0.914
C -1.020 4.109 -0.925
C 1.361 0.738 -2.231
C 0.450 0.387 -3.412
N -0.815 1.113 -3.457
C -1.802 0.643 -2.545
O -1.451 0.716 -1.163
C -0.504 -0.251 -0.762
C -0.938 -0.790 0.601
O -2.240 -1.326 0.486
C -3.241 -0.528 1.084
H -1.650 -3.475 4.308
H -0.044 -3.009 4.878
H -0.410 -4.711 4.567
H -0.681 -4.203 2.133
H 0.936 -3.771 2.709
H -0.268 -2.790 0.444
H 1.692 -0.851 1.728
H 2.052 -2.459 1.116
H 3.683 -1.401 -0.175
H 1.173 0.975 1.236
H 2.613 2.887 0.918
H 3.400 1.475 0.212
H 2.637 2.683 -0.821
H 0.356 3.162 1.119
H -0.867 2.058 0.474
H -0.979 4.809 -0.084
H -0.985 4.672 -1.855
H -1.959 3.549 -0.871
H 1.431 1.823 -2.219
H 2.364 0.366 -2.447
H 0.229 -0.679 -3.460
H 1.003 0.628 -4.321
H -0.646 2.097 -3.290
H -2.696 1.255 -2.636
H -2.041 -0.396 -2.786
H -0.576 -1.101 -1.447
H -0.925 0.002 1.357
H -4.185 -1.046 0.935
H -3.058 -0.420 2.156
H -3.291 0.458 0.619

### [SiH3]n1cccc1, C4H7NSi

Frequencies (harmonic, cm-1): 69, 117, 209, 488, 611, 616, 710, 716, 719, 745, 856, 887, 892, 938, 953, 981, 984, 1067, 1090, 1107, 1235, 1268, 1333, 1431, 1512, 1566, 2265, 2279, 2287, 3242, 3249, 3260, 3271
Zero-point energy: 256.9 kJ/mol
Entropy at 298.15 K (vibrations below 60 cm^-1 counted as 60): 333.4 J/(mol K)
Rotational constants (GHz): 8.322, 2.107, 1.716

13
[SiH3]n1cccc1
Si 1.328 1.248 0.977
N 0.165 0.193 0.220
C -0.943 0.586 -0.508
C -1.522 -0.517 -1.073
C -0.741 -1.645 -0.688
C 0.280 -1.180 0.095
H 2.390 1.645 0.036
H 0.603 2.443 1.433
H 1.919 0.507 2.101
H -1.230 1.623 -0.551
H -2.408 -0.521 -1.684
H -0.918 -2.674 -0.948
H 1.077 -1.709 0.590

### CS(=O)(=O)[C@@H]1OCN[C@@H]1Cl, C4H8ClNO3S

Frequencies (harmonic, cm-1): 65, 105, 141, 177, 190, 211, 233, 294, 341, 353, 422, 475, 509, 615, 717, 776, 804, 862, 894, 943, 970, 979, 1013, 1024, 1075, 1154, 1169, 1188, 1224, 1255, 1289, 1324, 1341, 1350, 1378, 1399, 1455, 1466, 1504, 1540, 3066, 3077, 3086, 3099, 3153, 3167, 3194, 3496
Zero-point energy: 356.3 kJ/mol
Entropy at 298.15 K (vibrations below 60 cm^-1 counted as 60): 414.6 J/(mol K)
Rotational constants (GHz): 1.383, 1.042, 0.723

18
CS(=O)(=O)[C@@H]1OCN[C@@H]1Cl
C 0.762 1.865 -1.445
S 1.176 0.891 -0.032
O 2.585 0.643 -0.055
O 0.555 1.494 1.118
C 0.294 -0.662 -0.379
O -1.020 -0.354 -0.750
C -1.897 -0.669 0.380
N -1.067 -0.998 1.502
C 0.110 -1.554 0.865
Cl 1.481 -1.658 1.957
H -0.314 1.988 -1.499
H 1.157 1.382 -2.334
H 1.260 2.819 -1.280
H 0.826 -1.152 -1.194
H -2.526 0.191 0.587
H -2.497 -1.523 0.072
H -0.779 -0.142 1.968
H -0.105 -2.564 0.518